## Conformers, computed (gas phase, atoms numbered as in the SMILES, hydrogens last, ±0.004 eV)

### O=C1N[C@H](CF)[C@H]1C1CCC1

conformer: shape, energy above the lowest (eV)
1: N3-C4-C5-F6 70°; C4-C7-C8-C9 57°, 0.000
2: N3-C4-C5-F6 69°; C4-C7-C8-C9 47°, 0.025
3: N3-C4-C5-F6 69°; C4-C7-C8-C9 176°, 0.030
4: N3-C4-C5-F6 69°; C4-C7-C8-C9 -84°, 0.047
5: N3-C4-C5-F6 -174°; C4-C7-C8-C9 46°, 0.061

### O=C1N[C@H](CF)[C@@H]1C1CCC1

1: N3-C4-C5-F6 72°; C4-C7-C8-C9 -65°, 0.000
2: N3-C4-C5-F6 69°; C4-C7-C8-C9 -178°, 0.023
3: N3-C4-C5-F6 -173°; C4-C7-C8-C9 -64°, 0.030
4: N3-C4-C5-F6 -180°; C4-C7-C8-C9 -176°, 0.056
5: N3-C4-C5-F6 -48°; C4-C7-C8-C9 177°, 0.085

### O=C1N[C@H](CF)[C@H]1O

1: N3-C4-C5-F6 69°; C4-C7-O8-H14 149°, 0.000
2: N3-C4-C5-F6 70°; C4-C7-O8-H14 85°, 0.025
3: N3-C4-C5-F6 -56°; C4-C7-O8-H14 158°, 0.028
4: N3-C4-C5-F6 -175°; C4-C7-O8-H14 150°, 0.053

14
O=C1N[C@H](CF)[C@H]1O conformer 1, 0.000 eV
O -2.684 0.116 -0.797
C -1.521 0.146 -0.497
N -0.446 0.878 -0.917
C 0.460 0.403 0.137
C 1.737 -0.207 -0.360
F 2.528 0.784 -0.922
C -0.657 -0.580 0.554
O -1.071 -0.443 1.883
H -0.385 1.670 -1.534
H 0.648 1.147 0.910
H 1.538 -0.950 -1.133
H 2.294 -0.660 0.460
H -0.442 -1.619 0.289
H -2.000 -0.686 1.926

14
O=C1N[C@H](CF)[C@H]1O conformer 2, 0.025 eV
O -2.445 1.197 0.764
C -1.375 0.729 0.483
N -0.145 0.749 1.082
C 0.438 -0.301 0.241
C 1.731 0.060 -0.426
F 2.735 0.145 0.528
C -0.848 -0.200 -0.633
O -1.568 -1.355 -0.926
H 0.138 1.107 1.979
H 0.510 -1.266 0.744
H 2.015 -0.702 -1.150
H 1.656 1.031 -0.915
H -0.662 0.336 -1.564
H -2.180 -1.531 -0.207

14
O=C1N[C@H](CF)[C@H]1O conformer 3, 0.028 eV
O -2.416 0.541 1.305
C -1.383 0.214 0.787
N -0.420 -0.706 1.092
C 0.337 -0.539 -0.152
C 1.793 -0.194 0.009
F 1.936 0.944 0.781
C -0.638 0.607 -0.505
O -1.335 0.385 -1.701
H -0.366 -1.390 1.829
H 0.229 -1.375 -0.845
H 2.240 -0.002 -0.966
H 2.336 -1.000 0.503
H -0.181 1.596 -0.455
H -2.133 0.919 -1.679

14
O=C1N[C@H](CF)[C@H]1O conformer 4, 0.053 eV
O 1.079 2.148 1.432
C 0.691 1.176 0.843
N 1.268 -0.023 0.512
C 0.020 -0.640 0.039
C 0.122 -1.148 -1.375
F -1.119 -1.601 -1.782
C -0.658 0.733 0.243
O -1.717 0.707 1.158
H 2.128 -0.435 0.834
H -0.391 -1.393 0.710
H 0.827 -1.977 -1.448
H 0.437 -0.350 -2.048
H -0.922 1.231 -0.693
H -1.765 1.571 1.575